Heats of reaction (calculated, isolated molecules, 298.15 K, ±2 kJ/mol)

reaction: ΔH (kJ/mol) | ΔG (kJ/mol)
ClC1CCCO1 + O (water) -> OC1CCCO1 + Cl (hydrogen chloride): 2.9 | 5.5
ClC1CCCO1 -> C1=COCC1 + Cl (hydrogen chloride): 69.8 | 26.1
ClC1CCCO1 + ClCl (chlorine) -> ClC1CCC(Cl)O1 + Cl (hydrogen chloride): -135.9 | -130.0
ClC1CCCO1 + ClCl (chlorine) -> ClC1COC(Cl)C1 + Cl (hydrogen chloride): -118.3 | -115.2
ClCC(Br)CCl + ClCl (chlorine) -> ClCC(Cl)(Br)CCl + Cl (hydrogen chloride): -107.2 | -103.1
ClCC(Br)CCl + O (water) -> OCC(Br)CCl + Cl (hydrogen chloride): 14.4 | 16.9
ClCC(Br)CCl + Cl (hydrogen chloride) -> ClCC(Cl)CCl + Br (hydrogen bromide): 8.6 | 8.4
ClCC(Br)CCl + C (methane) -> CC(Br)CCl + CCl (chloromethane): 9.1 | 3.0